**Bond dissociation enthalpy by substituent, calculated (gas phase, 298.15 K, ±2 kJ/mol)**

substituent,molecule,product,bond dissociation enthalpy (kJ/mol)
dimethylamino,CN(C)c1c[nH]c2cc(C(F)(F)F)ccc12,CN(C)C1=C[N]c2cc(C(F)(F)F)ccc21 + [H],338.3
hydroxy,Oc1c[nH]c2cc(C(F)(F)F)ccc12,OC1=C[N]c2cc(C(F)(F)F)ccc21 + [H],356.2
methoxy,COc1c[nH]c2cc(C(F)(F)F)ccc12,COC1=C[N]c2cc(C(F)(F)F)ccc21 + [H],357.1
acetamido,CC(=O)Nc1c[nH]c2cc(C(F)(F)F)ccc12,CC(=O)NC1=C[N]c2cc(C(F)(F)F)ccc21 + [H],365.8
mercapto,FC(F)(F)c1ccc2c(S)c[nH]c2c1,FC(F)(F)c1ccc2c(c1)[N]C=C2S + [H],368.4
fluoro,Fc1c[nH]c2cc(C(F)(F)F)ccc12,FC1=C[N]c2cc(C(F)(F)F)ccc21 + [H],375.6
acetoxy,CC(=O)Oc1c[nH]c2cc(C(F)(F)F)ccc12,CC(=O)OC1=C[N]c2cc(C(F)(F)F)ccc21 + [H],377.3
ethynyl,C#Cc1c[nH]c2cc(C(F)(F)F)ccc12,C#CC1=C[N]c2cc(C(F)(F)F)ccc21 + [H],377.6
chloro,FC(F)(F)c1ccc2c(Cl)c[nH]c2c1,FC(F)(F)c1ccc2c(c1)[N]C=C2Cl + [H],377.6
bromo,FC(F)(F)c1ccc2c(Br)c[nH]c2c1,FC(F)(F)c1ccc2c(c1)[N]C=C2Br + [H],380.0
tert-butyl,CC(C)(C)c1c[nH]c2cc(C(F)(F)F)ccc12,CC(C)(C)C1=C[N]c2cc(C(F)(F)F)ccc21 + [H],384.7
aminomethyl,NCc1c[nH]c2cc(C(F)(F)F)ccc12,NCC1=C[N]c2cc(C(F)(F)F)ccc21 + [H],384.9
hydroxymethyl,OCc1c[nH]c2cc(C(F)(F)F)ccc12,OCC1=C[N]c2cc(C(F)(F)F)ccc21 + [H],391.4
H,FC(F)(F)c1ccc2cc[nH]c2c1,FC(F)(F)c1ccc2c(c1)[N]C=C2 + [H],393.9
carbamoyl,NC(=O)c1c[nH]c2cc(C(F)(F)F)ccc12,NC(=O)C1=C[N]c2cc(C(F)(F)F)ccc21 + [H],395.7
cyano,N#Cc1c[nH]c2cc(C(F)(F)F)ccc12,N#CC1=C[N]c2cc(C(F)(F)F)ccc21 + [H],396.7
formyl,O=Cc1c[nH]c2cc(C(F)(F)F)ccc12,O=CC1=C[N]c2cc(C(F)(F)F)ccc21 + [H],403.2
carboxy,O=C(O)c1c[nH]c2cc(C(F)(F)F)ccc12,O=C(O)C1=C[N]c2cc(C(F)(F)F)ccc21 + [H],405.4
trifluoromethyl,FC(F)(F)c1ccc2c(C(F)(F)F)c[nH]c2c1,FC(F)(F)C1=C[N]c2cc(C(F)(F)F)ccc21 + [H],407.3
methylsulfonyl,CS(=O)(=O)c1c[nH]c2cc(C(F)(F)F)ccc12,CS(=O)(=O)C1=C[N]c2cc(C(F)(F)F)ccc21 + [H],411.3

substituent,molecule,product,bond dissociation enthalpy (kJ/mol)
2-furyl,OCCc1ccco1 (2-(2-hydroxyethyl)furan),OC[CH]c1ccco1 + [H],362.3
2-thienyl,OCCc1cccs1 (2-(2-hydroxyethyl)thiophene),OC[CH]c1cccs1 + [H],362.9
4-aminophenyl,Nc1ccc(CCO)cc1,Nc1ccc([CH]CO)cc1 + [H],373.2
isopropenyl,C=C(C)CCO,C=C(C)[CH]CO + [H],373.8
4-methoxyphenyl,COc1ccc(CCO)cc1,COc1ccc([CH]CO)cc1 + [H],374.4
4-methylphenyl,Cc1ccc(CCO)cc1,Cc1ccc([CH]CO)cc1 + [H],375.5
4-fluorophenyl,OCCc1ccc(F)cc1,OC[CH]c1ccc(F)cc1 + [H],378.3
4-pyridyl,OCCc1ccncc1,OC[CH]c1ccncc1 + [H],379.3
ethynyl,C#CCCO ((2-hydroxyethyl)acetylene),C#C[CH]CO + [H],379.5
dimethylamino,CN(C)CCO,CN(C)[CH]CO + [H],387.1
formyl,O=CCCO,O=C[CH]CO + [H],387.8
methoxy,COCCO,CO[CH]CO + [H],401.4
carbamoyl,NC(=O)CCO,NC(=O)[CH]CO + [H],403.4
cyclopropyl,OCCC1CC1 ((2-hydroxyethyl)cyclopropane),OC[CH]C1CC1 + [H],408.5
cyclobutyl,OCCC1CCC1 ((2-hydroxyethyl)cyclobutane),OC[CH]C1CCC1 + [H],412.9
bromo,OCCBr,OC[CH]Br + [H],419.9
propargyl,C#CCCCO,C#CC[CH]CO + [H],421.5
hydroxymethyl,OCCCO,OC[CH]CO + [H],422.4
aminomethyl,NCCCO,NC[CH]CO + [H],422.4
methoxymethyl,COCCCO,COC[CH]CO + [H],423.0

substituent,molecule,product,bond dissociation enthalpy (kJ/mol)
hydroxymethyl,[N-]=[N+]=CCC(O)CCO,[CH2]C=[N+]=[N-] + O[CH]CCO,284.5
tert-butyl,CC(C)(C)CC(O)CC=[N+]=[N-],CC(C)(C)C[CH]O + [CH2]C=[N+]=[N-],285.2
trifluoromethyl,[N-]=[N+]=CCC(O)CC(F)(F)F,[CH2]C=[N+]=[N-] + O[CH]CC(F)(F)F,286.7
fluoro,[N-]=[N+]=CCC(O)CF,[CH2]C=[N+]=[N-] + O[CH]CF,286.9
hydroxy,[N-]=[N+]=CCC(O)CO,[CH2]C=[N+]=[N-] + O[CH]CO,287.6
carboxy,[N-]=[N+]=CCC(O)CC(=O)O,[CH2]C=[N+]=[N-] + O=C(O)C[CH]O,289.0
H,CC(O)CC=[N+]=[N-],C[CH]O + [CH2]C=[N+]=[N-],289.8
ethyl,CCCC(O)CC=[N+]=[N-],CCC[CH]O + [CH2]C=[N+]=[N-],291.6